Computed enthalpies of isomers (isolated molecules, 298.15 K):

C11H14O2Si (±0.2 kcal/mol)

isomer: ΔH relative to the lowest isomer listed (kcal/mol)
- Cc1ccc(COC(=O)/C=C/[SiH3])cc1: 0.7
- Cc1ccc(COC(=O)/C=C\[SiH3])cc1: 0.0

C10H6F3NO2 (±0.7 kcal/mol)

- O=[N+]([O-])c1ccc(C2=C[C@H]2C(F)(F)F)cc1: 78.2
- O=[N+]([O-])c1ccc(C=C=CC(F)(F)F)cc1: 64.9
- O=[N+]([O-])c1ccc(C#CCC(F)(F)F)cc1: 63.2
- N#Cc1ccc([C@H]2O[C@@H]2OC(F)(F)F)cc1: 0.0